Enthalpies of homolysis (computed, isolated molecules, 298.15 K, some bonds left out, machine-learned potential, ±0.02 eV)

CSCOC(=O)C(O)F

bond: radicals formed | enthalpy of homolysis (eV)
C-S: [CH3] + O=C(OC[S])C(O)F | 3.205
C-S: C[S] + [CH2]OC(=O)C(O)F | 3.147
C-O: CSC[O] + O=[C]C(O)F | 4.289
C-C: CSCO[C]=O + O[CH]F | 3.900
C-O: CSCOC(=O)[CH]F + [OH] | 4.239
C-F: CSCOC(=O)[CH]O + [F] | 4.425
C-H: [CH2]SCOC(=O)C(O)F + [H] | 4.123
C-H: CS[CH]OC(=O)C(O)F + [H] | 4.112
C-H: CSCOC(=O)[C](O)F + [H] | 3.956
O-H: CSCOC(=O)C([O])F + [H] | 4.721

CSc1cc(-c2ccccc2)n[nH]1

C-S: [CH3] + [S]c1cc(-c2ccccc2)n[nH]1 | 2.719
C-S: C[S] + [c]1cc(-c2ccccc2)n[nH]1 | 4.039
C-C: CSc1c[c]n[nH]1 + [c]1ccccc1 | 5.369
C-H: [CH2]Sc1cc(-c2ccccc2)n[nH]1 + [H] | 4.143
C-H: CSc1[c]c(-c2ccccc2)n[nH]1 + [H] | 5.219
C-H: CSc1cc(-c2[c]cccc2)n[nH]1 + [H] | 4.871
C-H: CSc1cc(-c2c[c]ccc2)n[nH]1 + [H] | 4.885
C-H: CSc1cc(-c2cc[c]cc2)n[nH]1 + [H] | 4.896
N-H: CSC1=CC(c2ccccc2)=N[N]1 + [H] | 4.087

COc1cccc(NCC2CC2)c1

C-O: [CH3] + [O]c1cccc(NCC2CC2)c1 | 2.755
C-O: C[O] + [c]1cccc(NCC2CC2)c1 | 4.414
C-N: COc1c[c]ccc1 + [NH]CC1CC1 | 4.378
C-N: COc1cccc([NH])c1 + [CH2]C1CC1 | 3.062
C-C: [CH2]Nc1cccc(OC)c1 + [CH]1CC1 | 3.922
C-H: [CH2]Oc1cccc(NCC2CC2)c1 + [H] | 4.224
C-H: COc1[c]ccc(NCC2CC2)c1 + [H] | 4.928
C-H: COc1c[c]cc(NCC2CC2)c1 + [H] | 4.864
C-H: COc1cc[c]c(NCC2CC2)c1 + [H] | 4.943
N-H: COc1cccc([N]CC2CC2)c1 + [H] | 3.833
C-H: COc1cccc(N[CH]C2CC2)c1 + [H] | 3.917
C-H: COc1cccc(NC[C]2CC2)c1 + [H] | 4.651
C-H: COc1cccc(NCC2[CH]C2)c1 + [H] | 4.726
C-H: COc1[c]c(NCC2CC2)ccc1 + [H] | 4.895